**Calculated deprotonation enthalpies (isolated molecules, 298.15 K, from a machine-learned potential, ±2 kJ/mol)**

O=CCC=Cc1cccc(F)c1

ion formed,atom,deprotonation enthalpy (kJ/mol)
O=C[CH-]C=Cc1cccc(F)c1,C,1415

CN(C)C1C(=O)NC(=O)C1P(C)C

ion formed,atom,deprotonation enthalpy (kJ/mol)
CN(C)C1C(=O)[N-]C(=O)C1P(C)C,N,1413
CN(C)C1C(=O)NC(=O)[C-]1P(C)C,C,1447
CN(C)[C-]1C(=O)NC(=O)C1P(C)C,C,1481

NC(=O)c1nc(N)cs1

ion formed,atom,deprotonation enthalpy (kJ/mol)
[NH-]C(=O)c1nc(N)cs1,N,1487
[NH-]c1csc(C(N)=O)n1,N,1503